Electron affinities of radicals, calculated (isolated molecules, 298.15 K, ±0.5 kcal/mol)

radical: anion, electron affinity (kcal/mol)
- C#Cc1ncc([NH])cn1: C#Cc1ncc([NH-])cn1, 56.6
- C#Cc1ncc(OC([CH2])=O)cn1: C#Cc1ncc(OC([CH2-])=O)cn1, 61.7
- C#Cc1ncc(S([CH2])(=O)=O)cn1: C#Cc1ncc(S([CH2-])(=O)=O)cn1, 67.1
- [C]#Cc1ncc(N)cn1: [C-]#Cc1ncc(N)cn1, 74.6
- [C]#Cc1ncc(C2CC2)cn1: [C-]#Cc1ncc(C2CC2)cn1, 78.7
- [C]#Cc1ncc(CC)cn1: [C-]#Cc1ncc(CC)cn1, 78.8
- [C]#Cc1ncc(OC(C)=O)cn1: [C-]#Cc1ncc(OC(C)=O)cn1, 81.8
- [C]#Cc1ncc(C=C)cn1: [C-]#Cc1ncc(C=C)cn1, 82.2
- C#Cc1ncc(C([NH])=O)cn1: C#Cc1ncc(C([NH-])=O)cn1, 83.2
- [C]#Cc1ncc(C(N)=O)cn1: [C-]#Cc1ncc(C(N)=O)cn1, 86.8
- [C]#Cc1ncc(C(F)(F)F)cn1: [C-]#Cc1ncc(C(F)(F)F)cn1, 89.1
- [C]#Cc1ncc(S(C)(=O)=O)cn1: [C-]#Cc1ncc(S(C)(=O)=O)cn1, 92.1